**Geometry (calculated, isolated molecules, Å, at the energy minimum)**

27
C9H15NOS
H -1.5458 0.6574 -3.4804
C -1.0256 -0.4198 -1.6536
H -1.4120 1.6270 -1.2362
C -1.8138 0.6593 -0.9210
H -3.5791 -0.5184 -1.4886
H 2.6247 0.5830 0.3129
H -0.1183 0.5520 2.0358
N 2.0627 -0.1245 0.7522
H -2.1024 -0.4285 0.9042
C -1.9154 -0.1737 -2.8816
H -2.3083 1.3095 1.0953
C 3.9448 -0.4217 2.2590
O 1.8478 -1.5455 2.4964
C 0.7068 -0.3155 0.2951
S 0.7573 -0.2525 -1.5359
H 3.9288 0.0355 3.2459
H -1.2908 -1.3935 -1.2309
C -2.9892 0.3172 -1.8648
C 2.5289 -0.7579 1.8638
H 0.0973 1.6974 0.7112
H -3.6498 1.1243 -2.1705
C -1.7257 0.5451 0.5790
H -2.1451 -1.0214 -3.5209
H 0.4193 -1.3264 0.5855
C -0.2449 0.6894 0.9600
H 4.5108 -1.3473 2.3296
H 4.4369 0.2494 1.5586

Structure: CC(=O)N[C@H]1CC[C@@H]2CC[C@H]2S1